Computed positions (bohr), relaxed molecules. Atoms in the order of the SMILES, hydrogens last

C=C[C@H](S/C=C/Oc1ccccc1)P(C)C:

33
C=C[C@H](S/C=C/Oc1ccccc1)P(C)C
C -5.729 0.500 -6.172
C -3.843 0.648 -4.508
C -3.880 2.312 -2.239
S -1.375 4.709 -2.312
C 1.307 2.843 -2.885
C 2.764 2.123 -0.959
O 4.960 0.846 -1.351
C 5.708 -0.773 0.545
C 3.982 -1.990 2.109
C 4.888 -3.637 3.952
C 7.462 -4.082 4.206
C 9.157 -2.870 2.599
C 8.288 -1.207 0.767
P -3.652 0.467 0.750
C -4.737 2.914 2.955
C -6.591 -1.365 0.487
H -7.412 1.645 -5.968
H -5.632 -0.755 -7.779
H -2.177 -0.522 -4.751
H -5.622 3.427 -2.217
H 1.796 2.344 -4.805
H 2.313 2.565 0.989
H 1.973 -1.687 1.877
H 3.559 -4.587 5.178
H 8.145 -5.370 5.637
H 11.162 -3.210 2.777
H 9.569 -0.235 -0.492
H -6.549 3.713 2.378
H -3.337 4.416 3.059
H -4.941 2.086 4.829
H -6.401 -2.793 -0.980
H -6.936 -2.320 2.278
H -8.211 -0.164 0.050

Double bonds: C1=C2, C5=C6
Aromatic bonds: C8:C9, C8:C13, C9:C10, C10:C11, C11:C12, C12:C13

Angles: C1–C2–C3 124°, C2–C3–S4 112°, C2–C3–P14 112°, S4–C3–P14 109°, C3–S4–C5 101°, S4–C5–C6 120°, C5–C6–O7 121°, C6–O7–C8 116°, O7–C8–C9 122°, O7–C8–C13 117°, C9–C8–C13 121°, C8–C9–C10 119°, C9–C10–C11 121°, C10–C11–C12 120°, C11–C12–C13 120°, C8–C13–C12 119°, C3–P14–C15 99°, C3–P14–C16 99°, C15–P14–C16 99°

C3 [C@H]: H20, S4, P14 anticlockwise seen from C2
C5=C6 E: S4 and O7 on opposite sides

C[C@H](Cc1ccc(F)cc1)OC(=O)CS:

28
C[C@H](Cc1ccc(F)cc1)OC(=O)CS
C -2.158 3.764 -0.088
C -0.197 1.908 -1.004
C 0.837 0.206 1.082
C -1.076 -1.732 1.890
C -2.437 -1.478 4.129
C -4.241 -3.258 4.834
C -4.661 -5.294 3.255
F -6.393 -7.027 3.920
C -3.351 -5.615 1.015
C -1.556 -3.819 0.347
O 1.860 3.403 -2.017
C 3.364 2.224 -3.672
O 3.033 0.109 -4.453
C 5.588 3.841 -4.394
S 8.296 2.982 -2.472
H -1.357 4.993 1.356
H -3.753 2.746 0.722
H -2.839 4.925 -1.642
H -0.935 0.742 -2.531
H 1.408 1.380 2.678
H 2.518 -0.743 0.364
H -2.082 0.123 5.349
H -5.301 -3.086 6.569
H -3.732 -7.241 -0.157
H -0.503 -4.042 -1.391
H 5.216 5.820 -4.001
H 6.016 3.574 -6.382
H 8.431 0.597 -3.296

Double bond: C12=O13
Aromatic bonds: C4:C5, C4:C10, C5:C6, C6:C7, C7:C9, C9:C10

Angles: C1–C2–C3 113°, C1–C2–O11 106°, C3–C2–O11 109°, C2–C3–C4 112°, C3–C4–C5 122°, C3–C4–C10 120°, C5–C4–C10 119°, C4–C5–C6 121°, C5–C6–C7 118°, C6–C7–F8 119°, C6–C7–C9 122°, F8–C7–C9 119°, C7–C9–C10 118°, C4–C10–C9 121°, C2–O11–C12 116°, O11–C12–O13 125°, O11–C12–C14 111°, O13–C12–C14 124°, C12–C14–S15 109°

C2 [C@H]: H19, C3, O11 anticlockwise seen from C1